Calculated enthalpies of isomers (isolated molecules, 298.15 K)

C6H12O2Si (±0.8 kJ/mol):

| isomer | ΔH relative to the lowest isomer listed (kJ/mol) |
| --- | --- |
| C=C(CO)CO/C=C/[SiH3] | 0.0 |
| C=C(CO)CO/C=C\[SiH3] | 3.7 |

C5H4ClFN4O (±2 kJ/mol):

| isomer | ΔH relative to the lowest isomer listed (kJ/mol) |
| --- | --- |
| CC(=O)Nc1nnc(Cl)c(F)n1 | 0.0 |
| CO[C@](F)(Cl)c1ncn(C#N)n1 | 111.7 |

C10H20N2 (±2 kJ/mol):

| isomer | ΔH relative to the lowest isomer listed (kJ/mol) |
| --- | --- |
| CN(C)[C@H]1CC[C@@H]2CCN[C@@H]2C1 | 54.9 |
| C1CC[C@H]2CNCNCC[C@@H]2C1 | 41.2 |
| C1CCN[C@H]2CCCN[C@@H]2CC1 | 41.1 |
| CC(C)[C@](N)(C#N)CC(C)(C)C | 3.7 |
| CN(C)[C@H]1C=CCC[C@@H]1N(C)C | 143.5 |
| CC[C@]12CC[C@@H](N)[C@H]1CCCN2 | 0.0 |

C13H19N5O3S2 (±1.4 kJ/mol):

| isomer | ΔH relative to the lowest isomer listed (kJ/mol) |
| --- | --- |
| C=C[C@]1(/N=N/[C@H]2CCS2)C[C@](N)([N+](=O)[O-])[C@H]2C[C@H](C(N)=O)[C@@H]2S1 | 14.6 |
| C=C[C@]1(/N=N/[C@H]2CCS2)C[C@@](N)([N+](=O)[O-])[C@@H]2C[C@@H](C(N)=O)[C@@H]2S1 | 0.0 |
| C=C[C@]1(/N=N/[C@@H]2CCS2)C[C@](N)([N+](=O)[O-])[C@@H]2C[C@@H](C(N)=O)[C@@H]2S1 | 4.9 |
| C=C[C@]1(/N=N/[C@@H]2CCS2)C[C@@](N)([N+](=O)[O-])[C@H]2C[C@@H](C(N)=O)[C@@H]2S1 | 18.8 |

C9H16O (±0.8 kJ/mol):

| isomer | ΔH relative to the lowest isomer listed (kJ/mol) |
| --- | --- |
| C=CCO/C=C/C(C)(C)C | 0.0 |
| C=CCO/C=C\C(C)(C)C | 7.5 |

C16H26N4O3S (±1.4 kJ/mol):

| isomer | ΔH relative to the lowest isomer listed (kJ/mol) |
| --- | --- |
| CS(=O)(=O)[C@]1(Nc2cnc(CN)c(NO)c2)CC[C@H]2CCC[C@@H]2C1 | 0.0 |
| CS(=O)(=O)[C@]1(Nc2cnc(CN)c(NO)c2)CC[C@@H]2CCC[C@@H]2C1 | 12.7 |
| CS(=O)(=O)[C@]1(Nc2cnc(CN)c(NO)c2)CC[C@@H]2CCC[C@H]2C1 | 13.1 |
| CS(=O)(=O)[C@]1(Nc2cnc(CN)c(NO)c2)CC[C@H]2CCC[C@H]2C1 | 11.4 |

C13H16F3NO (±1.2 kJ/mol):

| isomer | ΔH relative to the lowest isomer listed (kJ/mol) |
| --- | --- |
| CCC/N=C(/Cc1ccc(C(F)(F)F)cc1)OC | 18.3 |
| CCC/N=C(\Cc1ccc(C(F)(F)F)cc1)OC | 0.0 |

C6H10FN (±0.8 kJ/mol):

| isomer | ΔH relative to the lowest isomer listed (kJ/mol) |
| --- | --- |
| NC/C=C/C=C\CF | 6.7 |
| NC/C=C\C=C/CF | 14.9 |
| NC/C=C/C=C/CF | 0.0 |
| NC/C=C\C=C\CF | 7.0 |